Reaction thermochemistry (calculated, gas phase, 298.15 K, machine-learned potential, ±0.6 kcal/mol):

| reaction | type | heat of reaction (kcal/mol) | Gibbs energy of reaction (kcal/mol) |
| --- | --- | --- | --- |
| COCNC(=O)CON=O + ClCl (chlorine) = COCNC(=O)C(Cl)ON=O + Cl (hydrogen chloride) | chlorination of a saturated carbon | -26.7 | -25.9 |
| COCNC(=O)CON=O + O (water) = COCN + O=NOCC(=O)O | hydrolysis of the C(=O)-N bond | 7.1 | 5.4 |
| COCNC(=O)CON=O + C (methane) = CCON=O + COCNC=O | exchange of groups with methane | 8.6 | 5.8 |
| COCNC(=O)CON=O + C (methane) = COCNC(C)=O + CON=O (methyl nitrite) | exchange of groups with methane | 4.1 | 0.7 |
| CC1COC(C(C)C)C1 + ClCl (chlorine) = CC1COC(C(C)CCl)C1 + Cl (hydrogen chloride) | chlorination of a saturated carbon | -28.8 | -28.0 |
| CC1COC(C(C)C)C1 + ClCl (chlorine) = CC1COC(Cl)(C(C)C)C1 + Cl (hydrogen chloride) | chlorination of a saturated carbon | -36.5 | -35.5 |
| CC1COC(C(C)C)C1 + C (methane) = CC1COC(C)C1 + CCC (propane) | exchange of groups with methane | 4.6 | 2.5 |
| O=P(O)(O)OCC(O)CC(F)(F)F + ClCl (chlorine) = O=P(O)(O)OC(Cl)C(O)CC(F)(F)F + Cl (hydrogen chloride) | chlorination of a saturated carbon | -28.7 | -27.2 |
| O=P(O)(O)OCC(O)CC(F)(F)F = O=P(O)(O)OCC=CC(F)(F)F + O (water) | loss of water | 16.0 | 3.7 |
| O=P(O)(O)OCC(O)CC(F)(F)F + C (methane) = CC(O)CC(F)(F)F + COP(=O)(O)O (methyl phosphate) | exchange of groups with methane | 5.9 | 2.0 |
| O=P(O)(O)OCC(O)CC(F)(F)F + C (methane) = CCOP(=O)(O)O + OCCC(F)(F)F | exchange of groups with methane | 6.7 | 2.7 |
| CSCC(=O)C=C(O)C(C)=O + O (water) = CSCC(O)(O)C=C(O)C(C)=O | hydration of the carbonyl group | -0.2 | 11.5 |
| CSCC(=O)C=C(O)C(C)=O + ClCl (chlorine) = CC(=O)C(O)=CC(=O)CSCCl + Cl (hydrogen chloride) | chlorination of a saturated carbon | -26.1 | -25.0 |
| CSCC(=O)C=C(O)C(C)=O + C=CC=C (1,3-butadiene) = CSCC(=O)C1CC=CCC1(O)C(C)=O | Diels-Alder reaction with 1,3-butadiene | -30.9 | -16.0 |
| CSCC(=O)C=C(O)C(C)=O + CN (methylamine) = CN=C(C=C(O)C(C)=O)CSC + O (water) | imine formation with methylamine | -2.4 | -1.1 |
| C=CCC=NCCN + ClCl (chlorine) = C=CCC=NC(Cl)CN + Cl (hydrogen chloride) | chlorination of a saturated carbon | -31.1 | -30.5 |
| C=CCC=NCCN + Cl (hydrogen chloride) = NCCN=CCCCCl | addition of hydrogen chloride to the C=C bond | -15.3 | -4.2 |
| C=CCC=NCCN + [H][H] (hydrogen) = C=CCCNCCN | hydrogenation of the C=N bond | -18.8 | -9.7 |
| C=CCC=NCCN + C (methane) = C=C (ethylene) + CCC=NCCN | exchange of groups with methane | 4.4 | 3.6 |
| NC(=O)CSC[N+](=O)[O-] + O (water) = N (ammonia) + O=C(O)CSC[N+](=O)[O-] | hydrolysis of the C(=O)-N bond | 2.3 | 2.0 |
| NC(=O)CSC[N+](=O)[O-] + 3 [H][H] (hydrogen) = NCSCC(N)=O + 2 O (water) | reduction of the nitro group with hydrogen | -107.4 | -104.7 |
| NC(=O)CSC[N+](=O)[O-] + C (methane) = CC(N)=O (acetamide) + CSC[N+](=O)[O-] | exchange of groups with methane | 3.0 | -1.4 |
| NC(=O)CSC[N+](=O)[O-] + ClCl (chlorine) = NC(=O)CSC(Cl)[N+](=O)[O-] + Cl (hydrogen chloride) | chlorination of a saturated carbon | -22.0 | -21.6 |